Binding of pairs of molecules (computed, gas phase, best geometry found, against the relaxed molecules far apart, from a machine-learned potential, ±0.4 kJ/mol):

pair: energy gained on contact (kJ/mol) | closest contact
Oc1ccccn1 with CC(C)C: 12.3 | N···H 2.77 Å
C1CNC1 with FC(F)F: 22.4 | N···H 2.26 Å
O=COCCS with CC(C)=O: 28.1 | H···O 2.18 Å
O=C(Br)CCO with COC=O: 28.5 | H···O 1.90 Å
N=C(N)CCF with CC(C)=O: 29.5 | H···O 2.55 Å
OC[C@@H](Cl)Br with C1CCOC1: 36.1 | H···O 1.80 Å